## Bond dissociation enthalpies (calculated, isolated molecules, 298.15 K, machine-learned potential, ±1.9 kJ/mol)

### OCC(F)CB(O)O

{"bond": "C-O", "radicals_formed": "hydroxyl radical ([OH]) + [CH2]C(F)CB(O)O", "bond_dissociation_enthalpy_kj_per_mol": 399}
{"bond": "C-C", "radicals_formed": "[CH2]O + OB(O)C[CH]F", "bond_dissociation_enthalpy_kj_per_mol": 372}
{"bond": "C-F", "radicals_formed": "OC[CH]CB(O)O + fluorine atom ([F])", "bond_dissociation_enthalpy_kj_per_mol": 471}
{"bond": "C-C", "radicals_formed": "OC[CH]F + [CH2]B(O)O", "bond_dissociation_enthalpy_kj_per_mol": 376}
{"bond": "C-B", "radicals_formed": "[CH2]C(F)CO + O[B]O", "bond_dissociation_enthalpy_kj_per_mol": 442}
{"bond": "B-O", "radicals_formed": "O[B]CC(F)CO + hydroxyl radical ([OH])", "bond_dissociation_enthalpy_kj_per_mol": 628}
{"bond": "O-H", "radicals_formed": "[O]CC(F)CB(O)O + hydrogen atom ([H])", "bond_dissociation_enthalpy_kj_per_mol": 447}
{"bond": "C-H", "radicals_formed": "O[CH]C(F)CB(O)O + hydrogen atom ([H])", "bond_dissociation_enthalpy_kj_per_mol": 398}
{"bond": "C-H", "radicals_formed": "OC[C](F)CB(O)O + hydrogen atom ([H])", "bond_dissociation_enthalpy_kj_per_mol": 401}
{"bond": "C-H", "radicals_formed": "OCC(F)[CH]B(O)O + hydrogen atom ([H])", "bond_dissociation_enthalpy_kj_per_mol": 408}
{"bond": "O-H", "radicals_formed": "[O]B(O)CC(F)CO + hydrogen atom ([H])", "bond_dissociation_enthalpy_kj_per_mol": 484}

### OCC(F)CC(F)(F)F

{"bond": "C-O", "radicals_formed": "hydroxyl radical ([OH]) + [CH2]C(F)CC(F)(F)F", "bond_dissociation_enthalpy_kj_per_mol": 402}
{"bond": "C-C", "radicals_formed": "[CH2]O + F[CH]CC(F)(F)F", "bond_dissociation_enthalpy_kj_per_mol": 372}
{"bond": "C-F", "radicals_formed": "OC[CH]CC(F)(F)F + fluorine atom ([F])", "bond_dissociation_enthalpy_kj_per_mol": 476}
{"bond": "C-C", "radicals_formed": "OC[CH]F + [CH2]C(F)(F)F", "bond_dissociation_enthalpy_kj_per_mol": 392}
{"bond": "C-C", "radicals_formed": "[CH2]C(F)CO + F[C](F)F", "bond_dissociation_enthalpy_kj_per_mol": 417}
{"bond": "C-F", "radicals_formed": "OCC(F)C[C](F)F + fluorine atom ([F])", "bond_dissociation_enthalpy_kj_per_mol": 532}
{"bond": "O-H", "radicals_formed": "[O]CC(F)CC(F)(F)F + hydrogen atom ([H])", "bond_dissociation_enthalpy_kj_per_mol": 448}
{"bond": "C-H", "radicals_formed": "O[CH]C(F)CC(F)(F)F + hydrogen atom ([H])", "bond_dissociation_enthalpy_kj_per_mol": 403}
{"bond": "C-H", "radicals_formed": "OC[C](F)CC(F)(F)F + hydrogen atom ([H])", "bond_dissociation_enthalpy_kj_per_mol": 418}
{"bond": "C-H", "radicals_formed": "OCC(F)[CH]C(F)(F)F + hydrogen atom ([H])", "bond_dissociation_enthalpy_kj_per_mol": 433}

### OCC(F)CO

{"bond": "C-O", "radicals_formed": "hydroxyl radical ([OH]) + [CH2]C(F)CO", "bond_dissociation_enthalpy_kj_per_mol": 396}
{"bond": "C-C", "radicals_formed": "[CH2]O + OC[CH]F", "bond_dissociation_enthalpy_kj_per_mol": 375}
{"bond": "C-F", "radicals_formed": "OC[CH]CO + fluorine atom ([F])", "bond_dissociation_enthalpy_kj_per_mol": 483}
{"bond": "O-H", "radicals_formed": "[O]CC(F)CO + hydrogen atom ([H])", "bond_dissociation_enthalpy_kj_per_mol": 444}
{"bond": "C-H", "radicals_formed": "O[CH]C(F)CO + hydrogen atom ([H])", "bond_dissociation_enthalpy_kj_per_mol": 385}
{"bond": "C-H", "radicals_formed": "OC[C](F)CO + hydrogen atom ([H])", "bond_dissociation_enthalpy_kj_per_mol": 416}

### OCC(O)CC(F)F

{"bond": "C-O", "radicals_formed": "hydroxyl radical ([OH]) + [CH2]C(O)CC(F)F", "bond_dissociation_enthalpy_kj_per_mol": 403}
{"bond": "C-C", "radicals_formed": "[CH2]O + O[CH]CC(F)F", "bond_dissociation_enthalpy_kj_per_mol": 355}
{"bond": "C-O", "radicals_formed": "OC[CH]CC(F)F + hydroxyl radical ([OH])", "bond_dissociation_enthalpy_kj_per_mol": 410}
{"bond": "C-C", "radicals_formed": "O[CH]CO + [CH2]C(F)F", "bond_dissociation_enthalpy_kj_per_mol": 372}
{"bond": "C-C", "radicals_formed": "[CH2]C(O)CO + F[CH]F", "bond_dissociation_enthalpy_kj_per_mol": 404}
{"bond": "C-F", "radicals_formed": "OCC(O)C[CH]F + fluorine atom ([F])", "bond_dissociation_enthalpy_kj_per_mol": 509}
{"bond": "O-H", "radicals_formed": "[O]CC(O)CC(F)F + hydrogen atom ([H])", "bond_dissociation_enthalpy_kj_per_mol": 443}
{"bond": "C-H", "radicals_formed": "O[CH]C(O)CC(F)F + hydrogen atom ([H])", "bond_dissociation_enthalpy_kj_per_mol": 399}
{"bond": "C-H", "radicals_formed": "OC[C](O)CC(F)F + hydrogen atom ([H])", "bond_dissociation_enthalpy_kj_per_mol": 394}
{"bond": "O-H", "radicals_formed": "[O]C(CO)CC(F)F + hydrogen atom ([H])", "bond_dissociation_enthalpy_kj_per_mol": 453}
{"bond": "C-H", "radicals_formed": "OCC(O)[CH]C(F)F + hydrogen atom ([H])", "bond_dissociation_enthalpy_kj_per_mol": 430}
{"bond": "C-H", "radicals_formed": "OCC(O)C[C](F)F + hydrogen atom ([H])", "bond_dissociation_enthalpy_kj_per_mol": 427}